Bonds broken and formed (calculated, isolated molecules, 298.15 K, bond dissociation enthalpies in kcal/mol, ±0.4 kcal/mol)

BrC1CCN1 + Cl (hydrogen chloride) → ClC1CCN1 + Br (hydrogen bromide); broken C-Br in BrC1CCN1 71.4, Cl-H in Cl (hydrogen chloride) 103.0; formed C-Cl in ClC1CCN1 85.3, Br-H in Br (hydrogen bromide) 87.2; ΔH 174.4 - 172.5 = 1.9 kcal/mol